Bonds broken and formed, computed (isolated molecules, 298.15 K, bond dissociation enthalpies in kJ/mol, ±2 kJ/mol)

N#Cc1ccc(CO)[nH]1 + hydrogen peroxide (OO) -> OCc1ccc(O)[nH]1 + N#CO
Broken: C-C in N#Cc1ccc(CO)[nH]1 590.3, O-O in hydrogen peroxide (OO) 209.5
Formed: C-O in OCc1ccc(O)[nH]1 483.8, C-O in N#CO 491.9
ΔH = 799.8 - 975.7 = -175.9 kJ/mol